Electron affinities of radicals (calculated, isolated molecules, 298.15 K, ±2 kJ/mol):

radical	anion	electron affinity (kJ/mol)
[NH]Cc1cccc(C(=O)OCS)c1	[NH-]Cc1cccc(C(=O)OCS)c1	122
[NH]Cc1cccc(C(=O)OCCl)c1	[NH-]Cc1cccc(C(=O)OCCl)c1	123
[NH]Cc1cccc(C(=O)OCO)c1	[NH-]Cc1cccc(C(=O)OCO)c1	129
NCc1cccc(C(=O)OC[S])c1	NCc1cccc(C(=O)OC[S-])c1	245